**Computed geometry and vibrations (gas phase, Å, at the energy minimum)**

**CC(C)C/C=N/CC(C)C, C9H19N**

Vibrational wavenumbers, cm⁻¹: 42, 54, 57, 97, 137, 203, 227, 231, 251, 262, 277, 306, 344, 356, 415, 417, 443, 496, 586, 810, 844, 882, 921, 931, 934, 943, 966, 973, 982, 998, 1036, 1094, 1149, 1160, 1165, 1201, 1203, 1210, 1257, 1274, 1300, 1322, 1370, 1375, 1377, 1386, 1405, 1408, 1410, 1421, 1424, 1475, 1488, 1493, 1496, 1500, 1500, 1510, 1511, 1515, 1520, 1726, 2948, 2973, 3011, 3020, 3023, 3027, 3028, 3030, 3041, 3058, 3088, 3095, 3100, 3102, 3106, 3111, 3112, 3115, 3123
Zero-point energy: 700.9 kJ/mol
Entropy at 298.15 K (vibrations below 60 cm^-1 counted as 60): 466.5 J/(mol K)
Rotational constants (GHz): 3.094, 0.510, 0.457

29
C9H19N
C 0.8166 1.3818 1.9473
C -0.0088 2.4238 1.2031
C -0.5206 3.4917 2.1603
C -1.1810 1.7749 0.4619
C -0.7406 0.8033 -0.5843
N -1.1391 -0.4001 -0.6116
C -0.6445 -1.2418 -1.6857
C -0.0152 -2.5226 -1.1475
C 1.1792 -2.2137 -0.2562
C 0.3880 -3.4233 -2.3072
H 0.1934 0.8513 2.6699
H 1.6367 1.8519 2.4900
H 1.2396 0.6418 1.2687
H 0.6338 2.9076 0.4599
H -1.1717 3.0444 2.9136
H -1.0924 4.2557 1.6334
H 0.3040 3.9804 2.6787
H -1.8353 1.2568 1.1648
H -1.7674 2.5619 -0.0226
H -0.0405 1.1838 -1.3424
H 0.0878 -0.7115 -2.3139
H -1.4965 -1.5063 -2.3160
H -0.7750 -3.0306 -0.5484
H 0.8836 -1.6204 0.6073
H 1.9345 -1.6531 -0.8129
H 1.6434 -3.1319 0.1036
H 1.1467 -2.9374 -2.9238
H 0.8061 -4.3616 -1.9445
H -0.4646 -3.6566 -2.9454

**CC(C)C/C=N\CC(C)C, C9H19N**

Vibrational wavenumbers, cm⁻¹: 14, 40, 63, 97, 161, 199, 228, 235, 241, 262, 271, 349, 357, 368, 419, 425, 451, 521, 609, 797, 851, 873, 910, 926, 932, 936, 959, 968, 984, 990, 1009, 1042, 1148, 1153, 1165, 1186, 1202, 1212, 1257, 1280, 1297, 1322, 1370, 1374, 1381, 1396, 1405, 1407, 1416, 1420, 1424, 1469, 1485, 1495, 1496, 1498, 1502, 1510, 1511, 1516, 1520, 1714, 2987, 3015, 3022, 3024, 3025, 3028, 3030, 3032, 3046, 3070, 3093, 3095, 3098, 3098, 3104, 3109, 3112, 3114, 3126
Zero-point energy: 701.3 kJ/mol
Entropy at 298.15 K (vibrations below 60 cm^-1 counted as 60): 463.8 J/(mol K)
Rotational constants (GHz): 2.483, 0.531, 0.521

29
C9H19N
C -2.1548 -2.4823 2.0251
C -1.6295 -2.0008 0.6798
C -0.1661 -2.3846 0.4988
C -1.8155 -0.4847 0.5427
C -1.5310 -0.0199 -0.8569
N -0.6116 0.7479 -1.2811
C 0.3351 1.3196 -0.3279
C 1.3982 2.1314 -1.0540
C 2.2133 1.2386 -1.9783
C 2.2927 2.8417 -0.0481
H -3.2110 -2.2426 2.1459
H -2.0369 -3.5609 2.1276
H -1.6062 -2.0069 2.8404
H -2.2135 -2.4816 -0.1115
H -0.0380 -3.4658 0.5405
H 0.2259 -2.0328 -0.4558
H 0.4393 -1.9456 1.2948
H -2.8546 -0.2327 0.7735
H -1.1852 0.0269 1.2708
H -2.2063 -0.4175 -1.6162
H -0.1939 1.9602 0.3847
H 0.8277 0.5284 0.2503
H 0.8765 2.8773 -1.6596
H 2.9399 1.8199 -2.5459
H 2.7622 0.4948 -1.3951
H 1.5651 0.7140 -2.6775
H 3.0485 3.4432 -0.5525
H 2.8125 2.1154 0.5807
H 1.7175 3.4993 0.6048

**CC(C)C/C=N\CC(N)=O, C7H14N2O**

Vibrational wavenumbers, cm⁻¹: 24, 41, 62, 66, 162, 204, 234, 250, 272, 320, 360, 369, 425, 468, 505, 536, 559, 622, 705, 804, 878, 903, 926, 938, 962, 983, 1004, 1014, 1046, 1110, 1149, 1186, 1203, 1250, 1259, 1299, 1340, 1370, 1382, 1396, 1409, 1419, 1426, 1448, 1485, 1495, 1503, 1513, 1517, 1595, 1719, 1769, 3017, 3027, 3030, 3033, 3039, 3084, 3090, 3100, 3101, 3107, 3114, 3116, 3589, 3740
Zero-point energy: 550.7 kJ/mol
Entropy at 298.15 K (vibrations below 60 cm^-1 counted as 60): 451.3 J/(mol K)
Rotational constants (GHz): 2.968, 0.528, 0.502

24
C7H14N2O
C 1.6674 -0.0765 -1.2575
C 1.4815 1.2568 -0.5440
C 1.5644 2.4142 -1.5294
C 0.1449 1.2960 0.2082
C 0.1156 0.3009 1.3292
N -0.6256 -0.7221 1.4749
C -1.6227 -1.0230 0.4579
C -2.3976 -2.2957 0.7566
N -2.0442 -2.9279 1.8935
O -3.2667 -2.6819 -0.0035
H 2.6396 -0.1211 -1.7470
H 0.9018 -0.2047 -2.0255
H 1.5986 -0.9175 -0.5672
H 2.2834 1.3713 0.1924
H 1.4689 3.3748 -1.0237
H 0.7647 2.3415 -2.2688
H 2.5138 2.4038 -2.0640
H -0.6730 1.1328 -0.4938
H 0.0125 2.2918 0.6403
H 0.8489 0.4702 2.1177
H -2.3621 -0.2250 0.3687
H -1.1716 -1.1583 -0.5272
H -2.5241 -3.7697 2.1491
H -1.3185 -2.5307 2.4629

**CC(C)C/C=N/CCN, C7H16N2**

Vibrational wavenumbers, cm⁻¹: 25, 52, 95, 121, 133, 219, 248, 253, 292, 306, 339, 365, 424, 435, 531, 563, 820, 844, 870, 904, 920, 932, 954, 973, 991, 1033, 1073, 1111, 1145, 1152, 1179, 1202, 1210, 1250, 1260, 1301, 1342, 1368, 1373, 1382, 1407, 1409, 1424, 1433, 1477, 1487, 1493, 1500, 1511, 1515, 1518, 1652, 1729, 2973, 2977, 2987, 3011, 3025, 3028, 3031, 3072, 3082, 3091, 3101, 3106, 3111, 3115, 3506, 3594
Zero-point energy: 600.2 kJ/mol
Entropy at 298.15 K (vibrations below 60 cm^-1 counted as 60): 436.2 J/(mol K)
Rotational constants (GHz): 3.518, 0.628, 0.583

25
C7H16N2
C 0.2622 1.4322 -1.5614
C 0.0347 2.1420 -0.2327
C 0.8103 3.4512 -0.1803
C 0.4279 1.2441 0.9453
C -0.4383 0.0323 1.0484
N 0.0173 -1.1472 0.9563
C -0.9376 -2.2403 1.0392
C -0.7773 -3.1427 -0.1702
N 0.5488 -3.7477 -0.1513
H -0.2923 0.4962 -1.6194
H -0.0449 2.0628 -2.3954
H 1.3209 1.1980 -1.6867
H -1.0322 2.3713 -0.1402
H 0.5289 4.1047 -1.0059
H 1.8824 3.2610 -0.2546
H 0.6270 3.9840 0.7527
H 1.4671 0.9267 0.8473
H 0.3356 1.8178 1.8722
H -1.5131 0.2123 1.1945
H -0.7089 -2.8201 1.9346
H -1.9701 -1.8754 1.1044
H -1.5257 -3.9345 -0.1202
H -0.9817 -2.5504 -1.0714
H 0.7175 -4.2671 -1.0014
H 1.2414 -3.0111 -0.1037

**CC(C)C/C=N\CCN, C7H16N2**

Vibrational wavenumbers, cm⁻¹: 13, 52, 67, 128, 200, 216, 234, 253, 284, 327, 363, 372, 424, 472, 539, 627, 803, 847, 870, 888, 905, 932, 950, 971, 980, 1004, 1036, 1101, 1132, 1155, 1164, 1199, 1204, 1256, 1267, 1306, 1346, 1370, 1372, 1383, 1408, 1417, 1423, 1438, 1464, 1490, 1496, 1503, 1511, 1511, 1518, 1652, 1708, 2994, 3015, 3023, 3026, 3028, 3037, 3068, 3078, 3085, 3098, 3102, 3105, 3112, 3117, 3497, 3584
Zero-point energy: 601.3 kJ/mol
Entropy at 298.15 K (vibrations below 60 cm^-1 counted as 60): 434.1 J/(mol K)
Rotational constants (GHz): 2.845, 0.695, 0.687

25
C7H16N2
C 0.6929 2.6158 -0.1207
C 1.0541 1.2583 0.4694
C 2.2732 1.3720 1.3741
C -0.1215 0.6586 1.2561
C -1.3399 0.4328 0.4053
N -1.6623 -0.6264 -0.2206
C -0.7895 -1.7949 -0.1215
C -1.2227 -2.8170 -1.1503
N -1.0536 -2.2468 -2.4832
H -0.1395 2.5464 -0.8199
H 0.4132 3.3120 0.6732
H 1.5423 3.0422 -0.6538
H 1.2910 0.5776 -0.3532
H 3.1274 1.7764 0.8315
H 2.5576 0.4014 1.7806
H 2.0628 2.0391 2.2124
H 0.1932 -0.2785 1.7167
H -0.3804 1.3484 2.0640
H -2.0228 1.2737 0.2972
H 0.2549 -1.5282 -0.3021
H -0.8662 -2.2236 0.8816
H -2.2546 -3.1121 -0.9288
H -0.5933 -3.7034 -1.0665
H -1.3720 -2.8971 -3.1887
H -1.6444 -1.4268 -2.5527

**CC(C)C/C=N\CCc1ccccc1, C13H19N**

Vibrational wavenumbers, cm⁻¹: 31, 51, 53, 71, 82, 132, 189, 229, 241, 255, 276, 330, 350, 375, 398, 411, 423, 495, 532, 565, 622, 630, 711, 768, 773, 808, 852, 860, 886, 919, 928, 934, 964, 980, 986, 994, 1003, 1014, 1020, 1047, 1052, 1064, 1106, 1149, 1170, 1176, 1198, 1200, 1215, 1234, 1251, 1258, 1297, 1334, 1362, 1366, 1369, 1377, 1386, 1406, 1422, 1427, 1481, 1485, 1487, 1490, 1494, 1502, 1510, 1513, 1533, 1631, 1653, 1718, 3011, 3014, 3025, 3026, 3029, 3047, 3066, 3069, 3096, 3097, 3102, 3104, 3110, 3117, 3164, 3178, 3187, 3196, 3205
Zero-point energy: 767.7 kJ/mol
Entropy at 298.15 K (vibrations below 60 cm^-1 counted as 60): 499.1 J/(mol K)
Rotational constants (GHz): 0.914, 0.491, 0.386

33
C13H19N
C 0.1385 1.6127 0.5650
C 1.0177 1.3849 1.7877
C 1.9935 2.5383 1.9788
C 1.7794 0.0588 1.6782
C 0.8603 -1.1277 1.7580
N 0.5812 -2.0229 0.8999
C 1.1661 -1.9950 -0.4296
C 0.1018 -2.3797 -1.4593
C -0.9925 -1.3526 -1.5465
C -2.0820 -1.3958 -0.6751
C -3.0593 -0.4072 -0.7104
C -2.9617 0.6416 -1.6194
C -1.8845 0.6907 -2.4972
C -0.9096 -0.3007 -2.4586
H -0.5745 0.8017 0.4165
H 0.7520 1.6845 -0.3360
H -0.4226 2.5424 0.6594
H 0.3741 1.3287 2.6720
H 2.5974 2.4037 2.8764
H 2.6700 2.6101 1.1249
H 1.4632 3.4867 2.0644
H 2.3798 0.0561 0.7686
H 2.4735 -0.0195 2.5203
H 0.3498 -1.2289 2.7173
H 1.9650 -2.7398 -0.4543
H 1.5967 -1.0277 -0.7025
H -0.3129 -3.3473 -1.1768
H 0.5821 -2.4900 -2.4330
H -2.1498 -2.2029 0.0416
H -3.8956 -0.4544 -0.0268
H -3.7207 1.4106 -1.6467
H -1.8038 1.4983 -3.2115
H -0.0727 -0.2579 -3.1451